Calculated vibrations of CN[C@@H]1S[C@@H](Cl)[C@]2(/C=C\[C@@H](N)O)[C@@H](C)S[C@@]12C(C)C, C13H23ClN2OS2 (isolated molecules, harmonic):

Harmonic vibrations (cm^-1): 33, 83, 98, 100, 114, 118, 140, 151, 161, 171, 180, 189, 202, 220, 225, 240, 242, 262, 280, 310, 316, 323, 329, 345, 361, 367, 390, 401, 405, 417, 459, 466, 520, 546, 580, 601, 634, 641, 678, 712, 736, 741, 760, 806, 858, 873, 881, 930, 936, 952, 976, 984, 996, 1023, 1035, 1046, 1063, 1086, 1087, 1109, 1127, 1138, 1147, 1154, 1162, 1179, 1189, 1192, 1212, 1220, 1234, 1280, 1297, 1320, 1337, 1372, 1378, 1384, 1401, 1404, 1407, 1418, 1419, 1426, 1465, 1482, 1496, 1497, 1501, 1503, 1509, 1511, 1521, 1531, 1540, 1670, 1685, 2995, 3019, 3039, 3041, 3043, 3089, 3093, 3107, 3110, 3113, 3125, 3131, 3134, 3138, 3148, 3149, 3158, 3181, 3187, 3499, 3543, 3589, 3773
Zero-point energy: 933 kJ/mol
Entropy at 298.15 K (vibrations below 60 cm^-1 counted as 60): 617.1 J/(mol K)
Rotational constants (GHz): 0.320, 0.279, 0.249